**Enthalpies of isomers, computed (gas phase, 298.15 K, from a machine-learned potential, ±0.4 kcal/mol)**

**C5H12N2O3S**

isomer	enthalpy above the lowest of these (kcal/mol)
CCNC(=O)NCS(C)(=O)=O	0.0
C[C@@H](N)C(=O)NCS(C)(=O)=O	4.2
CC(=O)NCNCS(C)(=O)=O	8.9
CS(=O)(=O)[C@@H]1CN[C@@H](N)OC1	23.5
CN(C)N[C@@H](C(=O)O)[S@](C)=O	43.7

**C14H26N6O2Si**

isomer	enthalpy above the lowest of these (kcal/mol)
C[Si](C)(C)c1[nH]nc2c1[C@@H](C(N)=O)C[C@H](N(N)CN)C[C@H]2C=O	0.0
C[Si](C)(C)c1[nH]nc2c1[C@@H](C(N)=O)C[C@H](N(N)CN)C[C@@H]2C=O	2.6
C[Si](C)(C)c1[nH]nc2c1[C@@H](C(N)=O)C[C@@H](N(N)CN)C[C@H]2C=O	4.5
C[Si](C)(C)c1[nH]nc2c1[C@@H](C(N)=O)C[C@@H](N(N)CN)C[C@@H]2C=O	6.2